# Reaction enthalpies from bond strengths, computed (gas phase, 298.15 K, bond dissociation enthalpies in kcal/mol, ±0.5 kcal/mol)

CN(C)CCC(Cl)CF + hydrogen chloride (Cl) -> CN(CCl)CCC(Cl)CF + hydrogen ([H][H])
Broken: C-H in CN(C)CCC(Cl)CF 93.0, Cl-H in hydrogen chloride (Cl) 103.0
Formed: C-Cl in CN(CCl)CCC(Cl)CF 81.4, H-H in hydrogen ([H][H]) 104.1
ΔH = 196.0 - 185.5 = 10.5 kcal/mol

COCC(Cl)CCBr + chloromethane (CCl) -> methane (C) + COCC(Cl)CC(Cl)Br
Broken: H-C in COCC(Cl)CCBr 99.3, C-Cl in chloromethane (CCl) 83.6
Formed: H-C in methane (C) 104.7, C-Cl in COCC(Cl)CC(Cl)Br 80.5
ΔH = 182.9 - 185.2 = -2.3 kcal/mol

COCCCC(Cl)CC#N + methane (C) -> ethane (CC) + N#CCC(Cl)CCCO
Broken: C-O in COCCCC(Cl)CC#N 84.4, C-H in methane (C) 104.7
Formed: C-C in ethane (CC) 90.0, O-H in N#CCC(Cl)CCCO 105.6
ΔH = 189.1 - 195.6 = -6.5 kcal/mol

COc1ccc(CCC(Cl)N(C)C)cc1 + methane (C) -> CC(Cl)N(C)C + CCc1ccc(OC)cc1
Broken: C-C in COc1ccc(CCC(Cl)N(C)C)cc1 89.0, C-H in methane (C) 104.7
Formed: C-C in CC(Cl)N(C)C 87.8, C-H in CCc1ccc(OC)cc1 101.7
ΔH = 193.7 - 189.5 = 4.2 kcal/mol